# Conformers, computed (gas phase, atoms numbered as in the SMILES, hydrogens last, ±0.1 kcal/mol)

## CC(C)[SiH2]CC1CC1

| conformer | shape | energy above the lowest (kcal/mol) |
| --- | --- | --- |
| 1 | C1-C2-Si4-C5 -62°; C2-Si4-C5-C6 -63°; Si4-C5-C6-C7 88° | 0.00 |
| 2 | C1-C2-Si4-C5 179°; C2-Si4-C5-C6 55°; Si4-C5-C6-C7 151° | 0.11 |
| 3 | C1-C2-Si4-C5 -176°; C2-Si4-C5-C6 176°; Si4-C5-C6-C7 84° | 0.43 |
| 4 | C1-C2-Si4-C5 61°; C2-Si4-C5-C6 178°; Si4-C5-C6-C7 154° | 0.52 |
| 5 | C1-C2-Si4-C5 53°; C2-Si4-C5-C6 66°; Si4-C5-C6-C7 -168° | 0.63 |

## CC(C)[SiH2]CCC#N

| conformer | shape | energy above the lowest (kcal/mol) |
| --- | --- | --- |
| 1 | C1-C2-Si4-C5 179°; C2-Si4-C5-C6 68°; Si4-C5-C6-C7 -68° | 0.00 |
| 2 | C1-C2-Si4-C5 -55°; C2-Si4-C5-C6 -58°; Si4-C5-C6-C7 -179° | 0.35 |
| 3 | C1-C2-Si4-C5 177°; C2-Si4-C5-C6 -177°; Si4-C5-C6-C7 179° | 0.37 |
| 4 | C1-C2-Si4-C5 -62°; C2-Si4-C5-C6 180°; Si4-C5-C6-C7 180° | 0.42 |
| 5 | C1-C2-Si4-C5 56°; C2-Si4-C5-C6 48°; Si4-C5-C6-C7 58° | 0.64 |